Computed bond strengths of CC(=O)N(C)CCO (isolated molecules, 298.15 K, from a machine-learned potential, ±0.02 eV)

bond	radicals formed	bond dissociation enthalpy (eV)
O-H	CC(=O)N(C)CC[O] + [H] (hydrogen atom)	4.582
C-H	[CH2]C(=O)N(C)CCO + [H] (hydrogen atom)	4.289
C-O	[CH2]CN(C)C(C)=O + [OH] (hydroxyl radical)	4.200
C-H	CC(=O)N(C)[CH]CO + [H] (hydrogen atom)	4.062
C-H	CC(=O)N(C)C[CH]O + [H] (hydrogen atom)	3.991
C-H	[CH2]N(CCO)C(C)=O + [H] (hydrogen atom)	3.990
C-N	C[N]C(C)=O + [CH2]CO	3.979
C-N	C[C]=O (acetyl radical) + C[N]CCO	3.910
C-N	CC(=O)[N]CCO + [CH3] (methyl radical)	3.836
C-C	[CH3] (methyl radical) + CN([C]=O)CCO	3.799
C-C	[CH2]N(C)C(C)=O + [CH2]O	3.484